Proton affinities of CC(O[N+](=O)[O-])S(C)=O (computed, gas phase, 298.15 K, ±0.02 eV)

ion formed: atom | proton affinity (eV)
CC(O[N+](=O)[O-])S(C)=[OH+]: O | 8.984